## Calculated proton affinities (isolated molecules, 298.15 K, machine-learned potential, ±2 kJ/mol)

### C=CCNS(C)(=O)=O

| ion formed | atom | proton affinity (kJ/mol) |
| --- | --- | --- |
| C=CCNS(C)(=O)=[OH+] | O | 819.2 |

### C=CCS(=O)(=O)NCF

| ion formed | atom | proton affinity (kJ/mol) |
| --- | --- | --- |
| C=CCS(=O)(=[OH+])NCF | O | 793.5 |

### C=CCS(=O)(=O)NCN

| ion formed | atom | proton affinity (kJ/mol) |
| --- | --- | --- |
| C=CCS(=O)(=O)NC[NH3+] | N | 912.1 |

### C=CCS(=O)(=O)NCS

| ion formed | atom | proton affinity (kJ/mol) |
| --- | --- | --- |
| C=CCS(=O)(=[OH+])NCS | O | 814.0 |
| C=CCS(=O)(=O)NC[SH2+] | S | 799.1 |

### CC(=O)CNS(C)(=O)=O

| ion formed | atom | proton affinity (kJ/mol) |
| --- | --- | --- |
| CC(=O)CNS(C)(=O)=[OH+] | O | 849.0 |
| CC(=[OH+])CNS(C)(=O)=O | O | 846.2 |

### CCCNS(=O)(=O)CN

| ion formed | atom | proton affinity (kJ/mol) |
| --- | --- | --- |
| CCCNS(=O)(=O)C[NH3+] | N | 879.8 |
| CCCNS(=O)(=[OH+])CN | O | 836.5 |